# Computed electron affinities of radicals (gas phase, 298.15 K, machine-learned potential, ±2 kJ/mol)

radical,anion,electron affinity (kJ/mol)
C#CCNC(=O)[CH]CC,C#CCNC(=O)[CH-]CC,151.9
C#CCNC(=O)[CH]CO,C#CCNC(=O)[CH-]CO,188.2
C#CC[N]C(=O)CCC,C#CC[N-]C(=O)CCC,287.2
C#CC[N]C(=O)CCO,C#CC[N-]C(=O)CCO,325.1
[C]#CCNC(=O)CCC,[C-]#CCNC(=O)CCC,325.2
[C]#CCNC(=O)CCO,[C-]#CCNC(=O)CCO,341.0